## Calculated isomers (isolated molecules, 298.15 K)

### C9H12BrN3O (±1 kJ/mol)

isomer: relative enthalpy (kJ/mol)
- O=C(Nc1ncc[nH]1)[C@H]1CC[C@H](Br)C1: 0
- O=C(Nc1ncc[nH]1)[C@H]1CC[C@@H](Br)C1: 3

### C12H14O2 (±3 kJ/mol)

- CCC/C=C/c1cccc(C(=O)O)c1: 0
- CC(=O)OC/C=C/c1cccc(C)c1: 36
- CCc1cccc(/C=C/OC(C)=O)c1: 37
- C=Cc1cccc(C(=O)OCCC)c1: 40
- COC(=O)C/C=C/c1cccc(C)c1: 47
- COc1cccc(/C=C/CC(C)=O)c1: 118

### C14H31N5O2S (±1.3 kJ/mol)

- CCO[C@H](OC)S[C@]12CC[C@@H](NC)[C@H]1[C@H](N(C)C)[C@@H](NN)N2: 0
- CCO[C@H](OC)S[C@]12CC[C@H](NC)[C@H]1[C@@H](N(C)C)[C@H](NN)N2: 1
- CCO[C@H](OC)S[C@]12CC[C@@H](NC)[C@@H]1[C@@H](N(C)C)[C@@H](NN)N2: 44
- CCO[C@H](OC)S[C@]12CC[C@H](NC)[C@@H]1[C@H](N(C)C)[C@@H](NN)N2: 59